# Computed reaction enthalpies from bond strengths (gas phase, 298.15 K, bond dissociation enthalpies in kJ/mol, machine-learned potential, ±2 kJ/mol)

BrC=CC1CC1 + chlorine (ClCl) → hydrogen chloride (Cl) + ClC1(C=CBr)CC1; broken H-C in BrC=CC1CC1 399.1, Cl-Cl in chlorine (ClCl) 242.0; formed H-Cl in hydrogen chloride (Cl) 431.1, C-Cl in ClC1(C=CBr)CC1 321.8; ΔH 641.1 - 752.9 = -111.8 kJ/mol

CCCN=CCCN + methane (C) → CCCN + C=NCCC; broken C-C in CCCN=CCCN 384.6, C-H in methane (C) 438.0; formed C-C in CCCN 375.2, C-H in C=NCCC 405.4; ΔH 822.6 - 780.6 = 42.0 kJ/mol